# Conformers, calculated (isolated molecules, atoms numbered as in the SMILES, hydrogens last, ±0.004 eV)

## C(=C\c1ccccc1)/CC1CC1

conformer	shape	energy above the lowest (eV)
1	C1-C2-C3-C4 -12°; C2-C1-C9-C10 121°; C1-C9-C10-C11 153°	0.000
2	C1-C2-C3-C4 167°; C2-C1-C9-C10 -123°; C1-C9-C10-C11 -82°	0.000
3	C1-C2-C3-C4 -165°; C2-C1-C9-C10 4°; C1-C9-C10-C11 -83°	0.008
4	C1-C2-C3-C4 9°; C2-C1-C9-C10 120°; C1-C9-C10-C11 -80°	0.015
5	C1-C2-C3-C4 11°; C2-C1-C9-C10 109°; C1-C9-C10-C11 32°	0.037

## C(=C\c1ccccc1)/Cc1ccco1

conformer	shape	energy above the lowest (eV)
1	C1-C2-C3-C4 -15°; C2-C1-C9-C10 116°; C1-C9-C10-C11 -15°	0.000
2	C1-C2-C3-C4 16°; C2-C1-C9-C10 117°; C1-C9-C10-C11 -19°	0.001
3	C1-C2-C3-C4 7°; C2-C1-C9-C10 -5°; C1-C9-C10-C11 103°	0.012
4	C1-C2-C3-C4 -165°; C2-C1-C9-C10 121°; C1-C9-C10-C11 113°	0.012
5	C1-C2-C3-C4 -176°; C2-C1-C9-C10 -120°; C1-C9-C10-C11 112°	0.018

## C(=C/c1ccco1)/Cc1cccs1

conformer	shape	energy above the lowest (eV)
1	C1-C2-C3-C4 -23°; C2-C1-C8-C9 92°; C1-C8-C9-C10 -12°	0.000
2	C1-C2-C3-C4 21°; C2-C1-C8-C9 -93°; C1-C8-C9-C10 25°	0.001
3	C1-C2-C3-C4 -21°; C2-C1-C8-C9 90°; C1-C8-C9-C10 -5°	0.002
4	C1-C2-C3-C4 176°; C2-C1-C8-C9 99°; C1-C8-C9-C10 106°	0.002
5	C1-C2-C3-C4 177°; C2-C1-C8-C9 99°; C1-C8-C9-C10 -88°	0.023

## C(=C/c1ccncc1)/CCc1ccccc1

conformer	shape	energy above the lowest (eV)
1	C1-C2-C3-C4 -127°; C2-C1-C9-C10 98°; C1-C9-C10-C11 -68°; C9-C10-C11-C12 105°	0.000
2	C1-C2-C3-C4 91°; C2-C1-C9-C10 113°; C1-C9-C10-C11 -68°; C9-C10-C11-C12 96°	0.025
3	C1-C2-C3-C4 -39°; C2-C1-C9-C10 -135°; C1-C9-C10-C11 -63°; C9-C10-C11-C12 107°	0.061

## C(=C\c1ccncc1)/CCc1ccccc1

conformer	shape	energy above the lowest (eV)
1	C1-C2-C3-C4 167°; C2-C1-C9-C10 -118°; C1-C9-C10-C11 -60°; C9-C10-C11-C12 104°	0.000
2	C1-C2-C3-C4 158°; C2-C1-C9-C10 96°; C1-C9-C10-C11 -66°; C9-C10-C11-C12 94°	0.003
3	C1-C2-C3-C4 7°; C2-C1-C9-C10 110°; C1-C9-C10-C11 -66°; C9-C10-C11-C12 98°	0.006
4	C1-C2-C3-C4 -2°; C2-C1-C9-C10 117°; C1-C9-C10-C11 178°; C9-C10-C11-C12 92°	0.018
5	C1-C2-C3-C4 13°; C2-C1-C9-C10 0°; C1-C9-C10-C11 -179°; C9-C10-C11-C12 80°	0.033

## C(=C/c1ccncc1)/Cc1ccco1

conformer	shape	energy above the lowest (eV)
1	C1-C2-C3-C4 142°; C2-C1-C9-C10 103°; C1-C9-C10-C11 -14°	0.000
2	C1-C2-C3-C4 137°; C2-C1-C9-C10 114°; C1-C9-C10-C11 114°	0.013
3	C1-C2-C3-C4 137°; C2-C1-C9-C10 108°; C1-C9-C10-C11 -123°	0.032